**Conformers (computed, gas phase, atoms numbered as in the SMILES, hydrogens last, machine-learned potential, ±0.1 kcal/mol)**

CC[C@](NO)(c1cccnn1)C1(N)CCCC1:

conformer,shape,ΔE (kcal/mol)
1,C1-C2-C3-N4 -56°; C2-C3-N4-O5 -60°; C3-N4-O5-H24 -68°; C2-C3-C6-C7 -54°; C2-C3-C12-N13 44°; hydrogen bond O5-H···N11 1.99 Å,0.00
2,C1-C2-C3-N4 57°; C2-C3-N4-O5 71°; C3-N4-O5-H24 -126°; C2-C3-C6-C7 -30°; C2-C3-C12-N13 75°,0.60
3,C1-C2-C3-N4 -59°; C2-C3-N4-O5 177°; C3-N4-O5-H24 61°; C2-C3-C6-C7 -45°; C2-C3-C12-N13 -82°; hydrogen bond O5-H···N11 1.92 Å; hydrogen bond N13-H···O5 2.28 Å,1.08
4,C1-C2-C3-N4 54°; C2-C3-N4-O5 164°; C3-N4-O5-H24 143°; C2-C3-C6-C7 121°; C2-C3-C12-N13 -79°; hydrogen bond N13-H···O5 2.25 Å,1.25
5,C1-C2-C3-N4 -50°; C2-C3-N4-O5 -56°; C3-N4-O5-H24 126°; C2-C3-C6-C7 -38°; C2-C3-C12-N13 51°,2.22

CCc1cccnc1[S@](C)=O:

conformer,shape,ΔE (kcal/mol)
1,C1-C2-C3-C4 96°; N7-C8-S9-C10 -69°,0.00
2,C1-C2-C3-C4 -92°; N7-C8-S9-C10 -73°,0.21
3,C1-C2-C3-C4 83°; N7-C8-S9-C10 -22°,0.31
4,C1-C2-C3-C4 -10°; N7-C8-S9-C10 -12°,1.28
5,C1-C2-C3-C4 -2°; N7-C8-S9-C10 -76°,1.47

CN[C@]1(C#N)C[C@H](C)C[C@@H]1C:

conformer,shape,ΔE (kcal/mol)
1,C1-N2-C3-C4 56°,0.00
2,C1-N2-C3-C4 55°,0.54
3,C1-N2-C3-C4 -54°,1.24
4,C1-N2-C3-C4 62°,2.90
5,C1-N2-C3-C4 62°,3.50

CN[C@]1(C#N)C[C@@H](C)C[C@H]1C:

conformer,shape,ΔE (kcal/mol)
1,C1-N2-C3-C4 58°,0.00
2,C1-N2-C3-C4 52°,0.66
3,C1-N2-C3-C4 55°,0.94
4,C1-N2-C3-C4 64°,1.89
5,C1-N2-C3-C4 -47°,1.91

CN[C@]1(C#N)C[C@@H](C)C[C@@H]1C:

conformer,shape,ΔE (kcal/mol)
1,C1-N2-C3-C4 58°,0.00
2,C1-N2-C3-C4 -54°,0.95
3,C1-N2-C3-C4 58°,1.43
4,C1-N2-C3-C4 -35°,2.00
5,C1-N2-C3-C4 -63°,2.52

OB(O)[C@H]1CCC[C@H]1O:

conformer,shape,ΔE (kcal/mol)
1,H10-O1-B2-O3 -180°; O1-B2-O3-H11 1°; O1-B2-C4-C5 -90°; C7-C8-O9-H20 -62°; hydrogen bond O1-H···O9 1.90 Å,0.00
2,H10-O1-B2-O3 179°; O1-B2-O3-H11 180°; O1-B2-C4-C5 -140°; C7-C8-O9-H20 -59°; hydrogen bond O1-H···O9 1.87 Å,4.35
3,H10-O1-B2-O3 3°; O1-B2-O3-H11 -2°; O1-B2-C4-C5 3°; C7-C8-O9-H20 -63°,6.61
4,H10-O1-B2-O3 2°; O1-B2-O3-H11 -4°; O1-B2-C4-C5 -29°; C7-C8-O9-H20 173°,7.70